Conformers (calculated, isolated molecules, atoms numbered as in the SMILES, hydrogens last, from a machine-learned potential, ±0.4 kJ/mol)

NS(=O)(=O)c1sc(O)nc1CCO

conformer	shape	energy above the lowest (kJ/mol)
1	H14-N1-S2-O3 170°; N1-S2-C5-S6 85°; S6-C7-O8-H16 178°; N9-C10-C11-C12 -97°; C10-C11-C12-O13 -67°; hydrogen bond N1-H···O13 2.06 Å; hydrogen bond O13-H···O4 2.22 Å	0.0
2	H14-N1-S2-O3 -92°; N1-S2-C5-S6 -79°; S6-C7-O8-H16 -178°; N9-C10-C11-C12 97°; C10-C11-C12-O13 68°; hydrogen bond N1-H···O13 2.12 Å; hydrogen bond O13-H···O3 2.12 Å	5.4
3	H14-N1-S2-O3 -110°; N1-S2-C5-S6 -39°; S6-C7-O8-H16 179°; N9-C10-C11-C12 49°; C10-C11-C12-O13 -71°; hydrogen bond O13-H···N9 2.07 Å	21.6
4	H14-N1-S2-O3 114°; N1-S2-C5-S6 30°; S6-C7-O8-H16 -179°; N9-C10-C11-C12 -46°; C10-C11-C12-O13 71°; hydrogen bond O13-H···N9 2.07 Å	21.6

CC/C(CB(O)O)=N/O

conformer	shape	energy above the lowest (kJ/mol)
1	C1-C2-C3-C4 63°; C2-C3-C4-B5 -102°; C3-C4-B5-O6 124°; C4-B5-O6-H17 179°; C4-B5-O7-H18 0°; hydrogen bond O7-H···O9 1.93 Å	0.0
2	C1-C2-C3-C4 72°; C2-C3-C4-B5 104°; C3-C4-B5-O6 56°; C4-B5-O6-H17 0°; C4-B5-O7-H18 -179°; hydrogen bond O6-H···O9 1.93 Å	2.4
3	C1-C2-C3-C4 63°; C2-C3-C4-B5 -102°; C3-C4-B5-O6 128°; C4-B5-O6-H17 -1°; C4-B5-O7-H18 -2°; hydrogen bond O7-H···O9 1.94 Å	12.9

CC/C(CB(O)O)=N\O

conformer	shape	energy above the lowest (kJ/mol)
1	C1-C2-C3-C4 93°; C2-C3-C4-B5 -172°; C3-C4-B5-O6 -4°; C4-B5-O6-H17 0°; C4-B5-O7-H18 180°; hydrogen bond O6-H···N8 1.90 Å	0.0
2	C1-C2-C3-C4 13°; C2-C3-C4-B5 -180°; C3-C4-B5-O6 -180°; C4-B5-O6-H17 180°; C4-B5-O7-H18 -1°; hydrogen bond O7-H···N8 1.89 Å	4.3
3	C1-C2-C3-C4 -4°; C2-C3-C4-B5 -91°; C3-C4-B5-O6 -40°; C4-B5-O6-H17 1°; C4-B5-O7-H18 -2°	23.4